Bond dissociation enthalpy by substituent, computed (gas phase, 298.15 K, from a machine-learned potential, ±0.02 eV)

| substituent | molecule | product | bond dissociation enthalpy (eV) |
| --- | --- | --- | --- |
| acetyl | C=CCS(=O)(=O)NCC(C)=O | C=CCS(=O)(=O)N[CH]C(C)=O + [H] | 3.627 |
| ethynyl | C#CCNS(=O)(=O)CC=C | C#C[CH]NS(=O)(=O)CC=C + [H] | 3.641 |
| phenyl | C=CCS(=O)(=O)NCc1ccccc1 | C=CCS(=O)(=O)N[CH]c1ccccc1 + [H] | 3.681 |
| benzyl | C=CCS(=O)(=O)NCCc1ccccc1 | C=CCS(=O)(=O)N[CH]Cc1ccccc1 + [H] | 4.042 |
| methylsulfonyl | C=CCS(=O)(=O)NCS(C)(=O)=O | C=CCS(=O)(=O)N[CH]S(C)(=O)=O + [H] | 4.053 |
| methylthio | C=CCS(=O)(=O)NCSC | C=CCS(=O)(=O)N[CH]SC + [H] | 4.061 |
| ethyl | C=CCS(=O)(=O)NCCC | C=CCS(=O)(=O)N[CH]CC + [H] | 4.088 |
| hydroxymethyl | C=CCS(=O)(=O)NCCO | C=CCS(=O)(=O)N[CH]CO + [H] | 4.096 |
| tert-butyl | C=CCS(=O)(=O)NCC(C)(C)C | C=CCS(=O)(=O)N[CH]C(C)(C)C + [H] | 4.122 |
| H | C=CCS(=O)(=O)NC | [CH2]NS(=O)(=O)CC=C + [H] | 4.130 |
| methoxy | C=CCS(=O)(=O)NCOC | C=CCS(=O)(=O)N[CH]OC + [H] | 4.212 |
| hydroxy | C=CCS(=O)(=O)NCO | C=CCS(=O)(=O)N[CH]O + [H] | 4.252 |

| substituent | molecule | product | bond dissociation enthalpy (eV) |
| --- | --- | --- | --- |
| ethynyl | C#Cc1cccc2ccc(S)cc12 | C#Cc1cccc2c[c]c(S)cc12 + [H] | 4.898 |
| H | Sc1ccc2ccccc2c1 | Sc1[c]cc2ccccc2c1 + [H] | 4.899 |
| acetoxy | CC(=O)Oc1cccc2ccc(S)cc12 | CC(=O)Oc1cccc2c[c]c(S)cc12 + [H] | 4.902 |
| benzyl | Sc1ccc2cccc(Cc3ccccc3)c2c1 | Sc1[c]cc2cccc(Cc3ccccc3)c2c1 + [H] | 4.907 |
| mercapto | Sc1ccc2cccc(S)c2c1 | Sc1[c]cc2cccc(S)c2c1 + [H] | 4.909 |
| bromo | Sc1ccc2cccc(Br)c2c1 | Sc1[c]cc2cccc(Br)c2c1 + [H] | 4.915 |
| carbamoyl | NC(=O)c1cccc2ccc(S)cc12 | NC(=O)c1cccc2c[c]c(S)cc12 + [H] | 4.916 |
| acetyl | CC(=O)c1cccc2ccc(S)cc12 | CC(=O)c1cccc2c[c]c(S)cc12 + [H] | 4.917 |
| formyl | O=Cc1cccc2ccc(S)cc12 | O=Cc1cccc2c[c]c(S)cc12 + [H] | 4.920 |
| cyano | N#Cc1cccc2ccc(S)cc12 | N#Cc1cccc2c[c]c(S)cc12 + [H] | 4.924 |
| methylsulfonyl | CS(=O)(=O)c1cccc2ccc(S)cc12 | CS(=O)(=O)c1cccc2c[c]c(S)cc12 + [H] | 4.924 |
| nitro | O=[N+]([O-])c1cccc2ccc(S)cc12 | O=[N+]([O-])c1cccc2c[c]c(S)cc12 + [H] | 4.926 |

| substituent | molecule | product | bond dissociation enthalpy (eV) |
| --- | --- | --- | --- |
| vinyl | C=Cc1cccc(C(=O)NCOC(C)=O)c1 | C=Cc1cccc(C(=O)N[CH]OC(C)=O)c1 + [H] | 4.234 |
| isopropyl | CC(=O)OCNC(=O)c1cccc(C(C)C)c1 | CC(=O)O[CH]NC(=O)c1cccc(C(C)C)c1 + [H] | 4.237 |
| mercapto | CC(=O)OCNC(=O)c1cccc(S)c1 | CC(=O)O[CH]NC(=O)c1cccc(S)c1 + [H] | 4.237 |
| tert-butyl | CC(=O)OCNC(=O)c1cccc(C(C)(C)C)c1 | CC(=O)O[CH]NC(=O)c1cccc(C(C)(C)C)c1 + [H] | 4.237 |
| bromo | CC(=O)OCNC(=O)c1cccc(Br)c1 | CC(=O)O[CH]NC(=O)c1cccc(Br)c1 + [H] | 4.238 |
| H | CC(=O)OCNC(=O)c1ccccc1 | CC(=O)O[CH]NC(=O)c1ccccc1 + [H] | 4.239 |
| nitro | CC(=O)OCNC(=O)c1cccc([N+](=O)[O-])c1 | CC(=O)O[CH]NC(=O)c1cccc([N+](=O)[O-])c1 + [H] | 4.239 |
| acetoxy | CC(=O)OCNC(=O)c1cccc(OC(C)=O)c1 | CC(=O)O[CH]NC(=O)c1cccc(OC(C)=O)c1 + [H] | 4.241 |
| methylsulfonyl | CC(=O)OCNC(=O)c1cccc(S(C)(=O)=O)c1 | CC(=O)O[CH]NC(=O)c1cccc(S(C)(=O)=O)c1 + [H] | 4.244 |
| acetyl | CC(=O)OCNC(=O)c1cccc(C(C)=O)c1 | CC(=O)O[CH]NC(=O)c1cccc(C(C)=O)c1 + [H] | 4.248 |
| amino | CC(=O)OCNC(=O)c1cccc(N)c1 | CC(=O)O[CH]NC(=O)c1cccc(N)c1 + [H] | 4.262 |
| dimethylamino | CC(=O)OCNC(=O)c1cccc(N(C)C)c1 | CC(=O)O[CH]NC(=O)c1cccc(N(C)C)c1 + [H] | 4.283 |